Bonds broken and formed (computed, gas phase, 298.15 K, bond dissociation enthalpies in kJ/mol, machine-learned potential, ±2 kJ/mol)

OC1CCCC(Cl)O1 + Br (hydrogen bromide) → OC1CCCC(Br)O1 + Cl (hydrogen chloride): ΔH -7.5 kJ/mol
  broken: C-Cl in OC1CCCC(Cl)O1 354.3, Br-H in Br (hydrogen bromide) 364.7
  formed: C-Br in OC1CCCC(Br)O1 295.4, Cl-H in Cl (hydrogen chloride) 431.1

C=CCNC(=S)Nc1ccc(OC)cc1 + S (hydrogen sulfide) → COc1ccc(S)cc1 + C=CCNC(N)=S: ΔH 5.3 kJ/mol
  broken: C-N in C=CCNC(=S)Nc1ccc(OC)cc1 400.3, S-H in S (hydrogen sulfide) 380.5
  formed: C-S in COc1ccc(S)cc1 368.9, N-H in C=CCNC(N)=S 406.6